# Computed conformers of COC(=O)c1nncc2nc(/C=N/O)c(N)nc12 (gas phase, atoms numbered as in the SMILES, hydrogens last, machine-learned potential, ±0.1 kcal/mol)

conformer: shape | energy above the lowest (kcal/mol)
1: C1-O2-C3-O4 -2°; O2-C3-C5-N6 -66°; N10-C11-C12-N13 -179°; C12-N13-O14-H24 -180°; C11-C15-N16-H25 -4°; hydrogen bond N16-H···N13 2.00 Å | 0.00
2: C1-O2-C3-O4 -178°; O2-C3-C5-N6 70°; N10-C11-C12-N13 -180°; C12-N13-O14-H24 -180°; C11-C15-N16-H25 3°; hydrogen bond N16-H···N13 2.00 Å | 5.03
3: C1-O2-C3-O4 0°; O2-C3-C5-N6 98°; N10-C11-C12-N13 37°; C12-N13-O14-H24 -180°; C11-C15-N16-H25 29° | 7.85